Effects of one substituent, calculated (gas phase, 298.15 K, machine-learned potential, ±2 kJ/mol)

Bond dissociation enthalpy:

substituent	molecule	product	bond dissociation enthalpy (kJ/mol)
vinyl	C=CC(CO)NC(=O)c1ccccc1	C=CC(CO)NC(=O)c1cc[c]cc1 + [H]	472
aminomethyl	NCC(CO)NC(=O)c1ccccc1	NCC(CO)NC(=O)c1cc[c]cc1 + [H]	472
acetamido	CC(=O)NC(CO)NC(=O)c1ccccc1	CC(=O)NC(CO)NC(=O)c1cc[c]cc1 + [H]	472
methylthio	CSC(CO)NC(=O)c1ccccc1	CSC(CO)NC(=O)c1cc[c]cc1 + [H]	472
acetoxy	CC(=O)OC(CO)NC(=O)c1ccccc1	CC(=O)OC(CO)NC(=O)c1cc[c]cc1 + [H]	472
methoxy	COC(CO)NC(=O)c1ccccc1	COC(CO)NC(=O)c1cc[c]cc1 + [H]	472
hydroxy	O=C(NC(O)CO)c1ccccc1	O=C(NC(O)CO)c1cc[c]cc1 + [H]	472
isopropyl	CC(C)C(CO)NC(=O)c1ccccc1	CC(C)C(CO)NC(=O)c1cc[c]cc1 + [H]	472
tert-butyl	CC(C)(C)C(CO)NC(=O)c1ccccc1	CC(C)(C)C(CO)NC(=O)c1cc[c]cc1 + [H]	472
cyclopropyl	O=C(NC(CO)C1CC1)c1ccccc1	O=C(NC(CO)C1CC1)c1cc[c]cc1 + [H]	472
ethyl	CCC(CO)NC(=O)c1ccccc1	CCC(CO)NC(=O)c1cc[c]cc1 + [H]	473
phenyl	O=C(NC(CO)c1ccccc1)c1ccccc1	O=C(NC(CO)c1ccccc1)c1cc[c]cc1 + [H]	473
dimethylamino	CN(C)C(CO)NC(=O)c1ccccc1	CN(C)C(CO)NC(=O)c1cc[c]cc1 + [H]	473
methyl	CC(CO)NC(=O)c1ccccc1	CC(CO)NC(=O)c1cc[c]cc1 + [H]	473
chloro	O=C(NC(Cl)CO)c1ccccc1	O=C(NC(Cl)CO)c1cc[c]cc1 + [H]	473
trifluoromethyl	O=C(NC(CO)C(F)(F)F)c1ccccc1	O=C(NC(CO)C(F)(F)F)c1cc[c]cc1 + [H]	473
carbamoyl	NC(=O)C(CO)NC(=O)c1ccccc1	NC(=O)C(CO)NC(=O)c1cc[c]cc1 + [H]	473
methoxycarbonyl	COC(=O)C(CO)NC(=O)c1ccccc1	COC(=O)C(CO)NC(=O)c1cc[c]cc1 + [H]	473
bromo	O=C(NC(Br)CO)c1ccccc1	O=C(NC(Br)CO)c1cc[c]cc1 + [H]	473
H	O=C(NCCO)c1ccccc1	O=C(NCCO)c1cc[c]cc1 + [H]	473
formyl	O=CC(CO)NC(=O)c1ccccc1	O=CC(CO)NC(=O)c1cc[c]cc1 + [H]	473
nitro	O=C(NC(CO)[N+](=O)[O-])c1ccccc1	O=C(NC(CO)[N+](=O)[O-])c1cc[c]cc1 + [H]	473
cyano	N#CC(CO)NC(=O)c1ccccc1	N#CC(CO)NC(=O)c1cc[c]cc1 + [H]	473
ethynyl	C#CC(CO)NC(=O)c1ccccc1	C#CC(CO)NC(=O)c1cc[c]cc1 + [H]	473
hydroxymethyl	O=C(NC(CO)CO)c1ccccc1	O=C(NC(CO)CO)c1cc[c]cc1 + [H]	473
mercapto	O=C(NC(S)CO)c1ccccc1	O=C(NC(S)CO)c1cc[c]cc1 + [H]	473
fluoro	O=C(NC(F)CO)c1ccccc1	O=C(NC(F)CO)c1cc[c]cc1 + [H]	473
carboxy	O=C(NC(CO)C(=O)O)c1ccccc1	O=C(NC(CO)C(=O)O)c1cc[c]cc1 + [H]	473
amino	NC(CO)NC(=O)c1ccccc1	NC(CO)NC(=O)c1cc[c]cc1 + [H]	473
acetyl	CC(=O)C(CO)NC(=O)c1ccccc1	CC(=O)C(CO)NC(=O)c1cc[c]cc1 + [H]	473
methylsulfonyl	CS(=O)(=O)C(CO)NC(=O)c1ccccc1	CS(=O)(=O)C(CO)NC(=O)c1cc[c]cc1 + [H]	483

substituent	molecule	product	bond dissociation enthalpy (kJ/mol)
ethynyl	C#CCC(O)CC(=O)OO	C#C[CH2] + O=C(C[CH]O)OO	317
methylthio	CSCC(O)CC(=O)OO	[CH2]SC + O=C(C[CH]O)OO	332
cyano	N#CCC(O)CC(=O)OO	[CH2]C#N + O=C(C[CH]O)OO	334
cyclopropyl	O=C(CC(O)CC1CC1)OO	O=C(C[CH]O)OO + [CH2]C1CC1	352
chloro	O=C(CC(O)CCl)OO	O=C(C[CH]O)OO + [CH2]Cl	357
carbamoyl	NC(=O)CC(O)CC(=O)OO	[CH2]C(N)=O + O=C(C[CH]O)OO	359
fluoro	O=C(CC(O)CF)OO	O=C(C[CH]O)OO + [CH2]F	366
H	CC(O)CC(=O)OO	[CH3] + O=C(C[CH]O)OO	366

Hydration of the carbonyl group with O:

substituent	molecule	product	reaction enthalpy (kJ/mol)
chloro	O=C(CCl)c1cccs1	OC(O)(CCl)c1cccs1	-23
carboxy	O=C(O)CC(=O)c1cccs1	O=C(O)CC(O)(O)c1cccs1	-21
methylthio	CSCC(=O)c1cccs1	CSCC(O)(O)c1cccs1	-18
4-(trifluoromethyl)phenyl	O=C(Cc1ccc(C(F)(F)F)cc1)c1cccs1	OC(O)(Cc1ccc(C(F)(F)F)cc1)c1cccs1	-14
4-methylphenyl	Cc1ccc(CC(=O)c2cccs2)cc1	Cc1ccc(CC(O)(O)c2cccs2)cc1	-14
cyanomethyl	N#CCCC(=O)c1cccs1	N#CCCC(O)(O)c1cccs1	-7
H	CC(=O)c1cccs1	CC(O)(O)c1cccs1	-6